Enthalpies of isomers, computed (gas phase, 298.15 K, from a machine-learned potential, ±0.9 kJ/mol)

C10H12OSi

isomer,relative enthalpy (kJ/mol)
CC(=O)c1cccc(/C=C/[SiH3])c1,0.0
CC(=O)c1cccc(/C=C\[SiH3])c1,7.6

C12H18BN3O3

isomer,relative enthalpy (kJ/mol)
CO[C@H](N)/C=C/c1ccc(N(C)/C=C/B(O)O)nc1,0.0
CO[C@H](N)/C=C\c1ccc(N(C)/C=C/B(O)O)nc1,4.9
CO[C@H](N)/C=C\c1ccc(N(C)/C=C\B(O)O)nc1,26.5
CO[C@H](N)/C=C/c1ccc(N(C)/C=C\B(O)O)nc1,30.2

C6H8O4

isomer,relative enthalpy (kJ/mol)
O=C(O)/C=C/[C@H](O)[C@H]1CO1,0.0
O=C(O)/C=C/[C@H](O)[C@@H]1CO1,3.4
O=C(O)/C=C\[C@H](O)[C@H]1CO1,3.5
O=C(O)/C=C\[C@H](O)[C@@H]1CO1,6.1

C9H13NO3

isomer,relative enthalpy (kJ/mol)
CO/C(Cc1ccco1)=N/CCO,0.0
CO/C(Cc1ccco1)=N\CCO,14.0

C6H9NO

isomer,relative enthalpy (kJ/mol)
N#C[C@H]1CCCOC1,0.0
C#CCCN(C)C=O,116.1

C5H10N2OS

isomer,relative enthalpy (kJ/mol)
CSC/N=C/CC(N)=O,0.0
CSC/N=C\CC(N)=O,9.6